## Computed reaction enthalpies from bond strengths (gas phase, 298.15 K, bond dissociation enthalpies in kJ/mol, from a machine-learned potential, ±2 kJ/mol)

CCC(N)C(=O)NCc1ccncc1 + chlorine (ClCl) -> hydrogen chloride (Cl) + CCC(N)C(=O)NCc1ccncc1Cl; broken H-C in CCC(N)C(=O)NCc1ccncc1 473.8, Cl-Cl in chlorine (ClCl) 242.0; formed H-Cl in hydrogen chloride (Cl) 431.1, C-Cl in CCC(N)C(=O)NCc1ccncc1Cl 406.7; ΔH 715.8 - 837.8 = -122.0 kJ/mol

CCCNC(=O)C(N)C(C)(C)C + methane (C) -> CC(N)C(C)(C)C + CCCNC=O; broken C-C in CCCNC(=O)C(N)C(C)(C)C 342.6, C-H in methane (C) 438.0; formed C-C in CC(N)C(C)(C)C 343.8, C-H in CCCNC=O 393.6; ΔH 780.6 - 737.4 = 43.2 kJ/mol